Geometry, computed (gas phase, Å, at the energy minimum)

C#C/C(=C\C=C)C(=O)C(C)(C)C, C11H14O:

Rotational constants (GHz): 1.584, 0.591, 0.476

26
C#C/C(=C\C=C)C(=O)C(C)(C)C
C 1.6421 1.9102 1.2097
C 0.6703 1.2694 0.8852
C -0.5200 0.5572 0.5486
C -1.6816 0.8455 1.1864
C -1.8442 1.8415 2.2182
C -3.0301 2.0654 2.8038
C -0.5727 -0.5337 -0.5006
O -1.6574 -0.9926 -0.7955
C 0.7000 -1.0563 -1.1656
C 0.3243 -2.1986 -2.1038
C 1.3502 0.0644 -1.9864
C 1.6688 -1.5849 -0.1020
H 2.5095 2.4598 1.4806
H -2.5518 0.2737 0.8879
H -0.9732 2.4128 2.5120
H -3.1449 2.8130 3.5744
H -3.9075 1.5013 2.5175
H -0.1618 -3.0084 -1.5631
H -0.3582 -1.8622 -2.8816
H 1.2289 -2.5849 -2.5740
H 1.6779 0.8956 -1.3682
H 0.6565 0.4409 -2.7388
H 2.2210 -0.3395 -2.5043
H 1.9848 -0.8128 0.5944
H 2.5569 -1.9786 -0.5979
H 1.2119 -2.3982 0.4630

C#C/C(=C\C=C)C(=O)CC#N, C9H7NO:

Rotational constants (GHz): 2.218, 0.581, 0.462

18
C#C/C(=C\C=C)C(=O)CC#N
C 0.3513 -1.2689 2.3090
C 0.1895 -0.7076 1.2516
C 0.0005 -0.0173 0.0182
C -0.2079 -0.6596 -1.1550
C -0.2669 -2.0913 -1.3149
C -0.4747 -2.6613 -2.5107
C 0.0316 1.4784 0.0075
O -0.1262 2.1163 -1.0050
C 0.2769 2.1454 1.3539
C 0.2911 3.5996 1.2618
N 0.3089 4.7536 1.2172
H 0.4934 -1.7695 3.2350
H -0.3393 -0.0367 -2.0321
H -0.1372 -2.7025 -0.4311
H -0.6061 -2.0591 -3.3996
H -0.5179 -3.7342 -2.6222
H 1.2255 1.7903 1.7587
H -0.4923 1.8244 2.0576

C#C/C(=C\C=C)C(=O)CC(=O)O, C9H8O3:

Rotational constants (GHz): 1.921, 0.464, 0.375

20
C#C/C(=C\C=C)C(=O)CC(=O)O
C -2.7792 -0.3559 0.2222
C -1.5897 -0.1576 0.2852
C -0.1823 0.0661 0.3439
C 0.4370 0.5146 1.4627
C -0.2282 0.8243 2.7033
C 0.4467 1.2621 3.7766
C 0.6457 -0.2077 -0.8652
O 1.8556 -0.0411 -0.8369
C -0.0776 -0.7025 -2.0913
C 0.6920 -0.8695 -3.3970
O 0.1057 -1.1556 -4.4040
O 2.0121 -0.7025 -3.3669
H -3.8256 -0.5306 0.1687
H 1.5109 0.6474 1.4084
H -1.3017 0.6932 2.7446
H 1.5196 1.3954 3.7435
H -0.0585 1.4937 4.7021
H -0.9316 -0.0552 -2.2913
H -0.5207 -1.6720 -1.8501
H 2.2700 -0.4467 -2.4585

C#C/C(=C/C=C)C(=O)CC=C, C10H10O:

Rotational constants (GHz): 1.563, 0.669, 0.486

21
C#C/C(=C/C=C)C(=O)CC=C
C 0.2035 0.8115 3.1349
C -0.0769 0.7950 1.9598
C -0.4143 0.7605 0.5707
C -0.8796 1.8954 -0.0125
C -1.2476 2.1073 -1.3949
C -1.6977 3.3051 -1.7991
C -0.2045 -0.5311 -0.1626
O -0.6776 -0.7293 -1.2620
C 0.6226 -1.5819 0.5493
C 0.8794 -2.7871 -0.2927
C 2.0918 -3.2954 -0.5004
H 0.4467 0.8338 4.1680
H -0.9706 2.7628 0.6329
H -1.1558 1.2849 -2.0858
H -1.8032 4.1269 -1.1026
H -1.9721 3.4846 -2.8277
H 0.0778 -1.8475 1.4613
H 1.5552 -1.1270 0.8896
H 0.0146 -3.2511 -0.7487
H 2.2338 -4.1771 -1.1078
H 2.9744 -2.8404 -0.0696

C#C/C(=C\C=C)C(=O)CC=C, C10H10O:

Rotational constants (GHz): 2.165, 0.560, 0.455

21
C#C/C(=C\C=C)C(=O)CC=C
C 0.4663 -1.4920 -2.3465
C 0.0368 -0.7311 -1.5120
C -0.4535 0.1670 -0.5181
C -1.6499 0.7886 -0.6340
C -2.5575 0.6336 -1.7451
C -3.7350 1.2731 -1.7997
C 0.3769 0.4336 0.7055
O 0.0099 1.2316 1.5410
C 1.6787 -0.3259 0.8282
C 2.3987 -0.0513 2.1068
C 2.8470 -1.0068 2.9176
H 0.8420 -2.1596 -3.0820
H -1.9329 1.4500 0.1767
H -2.2549 -0.0237 -2.5503
H -4.4022 1.1494 -2.6394
H -4.0492 1.9329 -1.0022
H 1.4764 -1.3921 0.7071
H 2.2881 -0.0454 -0.0380
H 2.5458 0.9895 2.3643
H 3.3723 -0.7675 3.8303
H 2.6962 -2.0540 2.6899

C#C/C(=C\C=C)C(=O)CCO, C9H10O2:

Rotational constants (GHz): 1.996, 0.579, 0.461

21
C#C/C(=C\C=C)C(=O)CCO
C 0.5424 -2.7889 0.5766
C 0.4716 -1.6531 0.1711
C 0.3763 -0.3091 -0.2971
C 1.0584 0.1298 -1.3811
C 1.9460 -0.6786 -2.1809
C 2.5990 -0.1831 -3.2422
C -0.5059 0.6556 0.4348
O -0.6262 1.8024 0.0436
C -1.2329 0.1552 1.6560
C -2.0286 1.2505 2.3405
O -3.0601 1.7544 1.5162
H 0.6045 -3.7886 0.9294
H 0.9178 1.1687 -1.6557
H 2.0726 -1.7152 -1.8953
H 2.4805 0.8508 -3.5372
H 3.2601 -0.7996 -3.8324
H -0.5008 -0.2867 2.3373
H -1.8897 -0.6623 1.3478
H -1.3554 2.0526 2.6544
H -2.5107 0.8487 3.2292
H -2.6188 2.1964 0.7850